## Deprotonation enthalpies, computed (gas phase, 298.15 K, ±0.02 eV)

### CS(=O)(=O)C1CCN(S(C)(=O)=O)CC1

ion formed: atom | deprotonation enthalpy (eV)
- [CH2-]S(=O)(=O)C1CCN(S(C)(=O)=O)CC1: C | 15.436
- CS(=O)(=O)[C-]1CCN(S(C)(=O)=O)CC1: C | 15.531
- [CH2-]S(=O)(=O)N1CCC(S(C)(=O)=O)CC1: C | 15.565

### NC(=O)NF

- NC(=O)[N-]F: N | 14.720
- [NH-]C(=O)NF: N | 15.122

### CCCNS(=O)(=O)c1cccc(SC)c1

- CCC[N-]S(=O)(=O)c1cccc(SC)c1: N | 14.795

### COC(=O)CCCCCC(C)(C)C

- COC(=O)[CH-]CCCCC(C)(C)C: C | 16.095

### CC(=O)CC(O)Oc1ccccc1

- CC(=O)[CH-]C(O)Oc1ccccc1: C | 15.033
- CC(=O)CC([O-])Oc1ccccc1: O | 15.043
- [CH2-]C(=O)CC(O)Oc1ccccc1: C | 15.174

### c1ccc(-c2ccc(C3CO3)[nH]2)cc1

- c1ccc(-c2ccc(C3CO3)[n-]2)cc1: N | 14.927